**Computed deprotonation enthalpies (gas phase, 298.15 K, from a machine-learned potential, ±2 kJ/mol)**

CC(C)C1C(=O)NC1C=O

ion formed: atom; deprotonation enthalpy (kJ/mol)
CC(C)C1C(=O)[N-]C1C=O: N; 1450
CC(C)C1C(=O)N[C-]1C=O: C; 1491
CC(C)[C-]1C(=O)NC1C=O: C; 1508

CC(C)C#CCN

CC(C)C#CC[NH-]: N; 1649

Cc1nnsc1NCc1noc(SCCO)n1

Cc1nnsc1[N-]Cc1noc(SCCO)n1: N; 1392
Cc1nnsc1NCc1noc(SCC[O-])n1: O; 1490